Reaction thermochemistry, computed (isolated molecules, 298.15 K, ±0.04 eV):

reaction	ΔH (eV)	Gibbs energy of reaction (eV)	log10 K
O=C(CCl)Nc1cc(C2CC2)cc(O)n1 + hydrogen chloride, Cl = CC(=O)Nc1cc(C2CC2)cc(O)n1 + chlorine, ClCl	1.146	1.090	-18.4
CCCc1cc(O)nc(NC(C)=O)c1 = CC(=O)Nc1cc(C2CC2)cc(O)n1 + hydrogen, [H][H]	1.535	1.198	-20.2
CC(=O)Nc1nc([N+](=O)[O-])cc(C2CC2)c1Cl + hydrogen chloride, Cl = CC(=O)Nc1cc(C2CC2)cc([N+](=O)[O-])n1 + chlorine, ClCl	1.021	0.967	-16.3
CC(=O)Nc1cc(C2CC2)cc(N)n1 + 2 water, O = CC(=O)Nc1cc(C2CC2)cc([N+](=O)[O-])n1 + 3 hydrogen, [H][H]	5.029	4.886	-82.6